Calculated positions (Å) and forces (meV/Å, ±9), distorted molecules. Atoms in the order of the SMILES, hydrogens last

## N#Cc1ccc(CCCCF)cc1

Energy above the relaxed shape: 5285 meV

atom x y z Fx Fy Fz
N1 0.449 4.898 2.749 -496 -5762 -2991
C2 0.439 3.798 2.190 902 7492 3776
C3 0.768 2.558 1.594 -300 5699 -959
C4 0.478 1.552 2.316 -693 -9802 1505
C5 0.653 0.066 1.651 2237 14963 -6533
C6 1.035 0.207 0.307 -433 -1849 2547
C7 1.211 -1.152 -0.310 -232 2762 -5595
C8 -0.090 -1.502 -1.407 3807 850 3593
C9 -1.365 -1.526 -0.595 2539 -3118 -1934
C10 -2.414 -1.886 -1.528 -428 -2687 -1252
F11 -2.114 -3.180 -2.343 -598 1612 2532
C12 1.248 1.488 -0.375 333 -5518 -2249
C13 1.161 2.646 0.271 245 -1084 -1947
H14 0.107 1.544 3.350 241 513 -660
H15 0.456 -0.566 2.260 -2085 -8616 6441
H16 2.192 -1.158 -0.897 -1313 62 259
H17 1.360 -1.897 0.361 -239 -2133 2229
H18 -0.088 -0.734 -2.113 72 1254 -1303
H19 0.337 -2.395 -1.826 -970 -657 -316
H20 -1.167 -2.415 -0.009 -639 198 1240
H21 -1.548 -0.625 -0.088 -300 990 858
H22 -3.350 -1.899 -1.036 -1211 -944 61
H23 -2.455 -1.354 -2.394 -275 2435 -1802
H24 1.461 1.171 -1.491 -185 1844 2056
H25 1.303 3.472 -0.371 24 1496 439

## CO[C@](O)(CC=O)C(C)=O

Energy above the relaxed shape: 1459 meV

atom x y z Fx Fy Fz
C1 0.355 0.826 2.362 -1757 -1132 248
O2 0.682 -0.155 1.378 44 -1359 -738
C3 -0.286 -0.393 0.363 -1774 3115 -732
O4 -1.625 -0.488 0.848 2484 -2758 457
C5 0.053 -1.589 -0.534 4564 503 8827
C6 -0.593 -1.756 -1.687 -4098 -1607 -6229
O7 -1.166 -0.906 -2.346 422 -4 343
C8 -0.249 0.951 -0.460 -3596 3436 -531
C9 0.967 1.255 -1.277 208 -1678 694
O10 -1.214 1.843 -0.391 3966 -4297 204
H11 0.319 1.824 1.937 -41 152 25
H12 1.133 0.727 3.103 78 145 156
H13 -0.655 0.524 2.800 1343 757 -375
H14 -2.014 0.314 0.606 -1208 2322 -616
H15 -0.127 -2.437 0.187 87 333 -937
H16 1.174 -1.594 -0.594 -788 -118 -449
H17 -0.679 -2.826 -2.026 275 555 -44
H18 1.847 1.043 -0.680 234 2 208
H19 1.054 0.616 -2.155 -319 -63 -4
H20 0.978 2.251 -1.570 -130 1697 -506